Enthalpies of isomers of C13H18, computed (isolated molecules, 298.15 K, machine-learned potential, ±1 kJ/mol):

isomer	enthalpy above the lowest of these (kJ/mol)
C#CC[C@@H](C=C)C[C@@H](C=C)C(=C)C	0
C#CC[C@@H](C=C)C[C@H](C=C)C(=C)C	2